# Effects of one substituent, calculated (isolated molecules, 298.15 K, ±0.6 kcal/mol)

## Bond dissociation enthalpy

substituent: molecule, product, bond dissociation enthalpy (kcal/mol)
vinyl: C=CCNC(=O)NCC(F)(F)F, [CH2]C=C + [NH]C(=O)NCC(F)(F)F, 77.0
ethynyl: C#CCNC(=O)NCC(F)(F)F, C#C[CH2] + [NH]C(=O)NCC(F)(F)F, 78.1
phenyl: O=C(NCc1ccccc1)NCC(F)(F)F, [NH]C(=O)NCC(F)(F)F + [CH2]c1ccccc1, 79.7
cyano: N#CCNC(=O)NCC(F)(F)F, [CH2]C#N + [NH]C(=O)NCC(F)(F)F, 81.1
methylthio: CSCNC(=O)NCC(F)(F)F, [CH2]SC + [NH]C(=O)NCC(F)(F)F, 85.6
formyl: O=CCNC(=O)NCC(F)(F)F, [CH2]C=O + [NH]C(=O)NCC(F)(F)F, 85.7
mercapto: O=C(NCS)NCC(F)(F)F, [NH]C(=O)NCC(F)(F)F + [CH2]S, 86.8
acetyl: CC(=O)CNC(=O)NCC(F)(F)F, [CH2]C(C)=O + [NH]C(=O)NCC(F)(F)F, 87.8
carboxy: O=C(O)CNC(=O)NCC(F)(F)F, [CH2]C(=O)O + [NH]C(=O)NCC(F)(F)F, 88.0
methoxycarbonyl: COC(=O)CNC(=O)NCC(F)(F)F, [CH2]C(=O)OC + [NH]C(=O)NCC(F)(F)F, 88.2
dimethylamino: CN(C)CNC(=O)NCC(F)(F)F, [CH2]N(C)C + [NH]C(=O)NCC(F)(F)F, 88.8
amino: NCNC(=O)NCC(F)(F)F, [CH2]N + [NH]C(=O)NCC(F)(F)F, 89.0
cyclopropyl: O=C(NCC1CC1)NCC(F)(F)F, [NH]C(=O)NCC(F)(F)F + [CH2]C1CC1, 89.5
carbamoyl: NC(=O)CNC(=O)NCC(F)(F)F, [CH2]C(N)=O + [NH]C(=O)NCC(F)(F)F, 90.0
H: CNC(=O)NCC(F)(F)F, [CH3] + [NH]C(=O)NCC(F)(F)F, 90.4
acetamido: CC(=O)NCNC(=O)NCC(F)(F)F, [CH2]NC(C)=O + [NH]C(=O)NCC(F)(F)F, 91.0
chloro: O=C(NCCl)NCC(F)(F)F, [NH]C(=O)NCC(F)(F)F + [CH2]Cl, 91.2
methyl: CCNC(=O)NCC(F)(F)F, [CH2]C + [NH]C(=O)NCC(F)(F)F, 91.6
ethyl: CCCNC(=O)NCC(F)(F)F, [CH2]CC + [NH]C(=O)NCC(F)(F)F, 92.1
bromo: O=C(NCBr)NCC(F)(F)F, [NH]C(=O)NCC(F)(F)F + [CH2]Br, 92.3
isopropyl: CC(C)CNC(=O)NCC(F)(F)F, [CH2]C(C)C + [NH]C(=O)NCC(F)(F)F, 92.6
trifluoromethyl: O=C(NCC(F)(F)F)NCC(F)(F)F, [NH]C(=O)NCC(F)(F)F + [CH2]C(F)(F)F, 92.9
tert-butyl: CC(C)(C)CNC(=O)NCC(F)(F)F, [CH2]C(C)(C)C + [NH]C(=O)NCC(F)(F)F, 93.3
methoxy: COCNC(=O)NCC(F)(F)F, [CH2]OC + [NH]C(=O)NCC(F)(F)F, 93.5
nitro: O=C(NC[N+](=O)[O-])NCC(F)(F)F, [NH]C(=O)NCC(F)(F)F + [CH2][N+](=O)[O-], 93.5
hydroxymethyl: O=C(NCCO)NCC(F)(F)F, [NH]C(=O)NCC(F)(F)F + [CH2]CO, 93.8
benzyl: O=C(NCCc1ccccc1)NCC(F)(F)F, [NH]C(=O)NCC(F)(F)F + [CH2]Cc1ccccc1, 94.7
aminomethyl: NCCNC(=O)NCC(F)(F)F, [CH2]CN + [NH]C(=O)NCC(F)(F)F, 94.8
hydroxy: O=C(NCO)NCC(F)(F)F, [NH]C(=O)NCC(F)(F)F + [CH2]O, 94.8
acetoxy: CC(=O)OCNC(=O)NCC(F)(F)F, [CH2]OC(C)=O + [NH]C(=O)NCC(F)(F)F, 96.1
methylsulfonyl: CS(=O)(=O)CNC(=O)NCC(F)(F)F, [CH2]S(C)(=O)=O + [NH]C(=O)NCC(F)(F)F, 96.1
fluoro: O=C(NCF)NCC(F)(F)F, [NH]C(=O)NCC(F)(F)F + [CH2]F, 97.6

## Hydrogenation of the C#C bond to C=C with [H][H]

substituent: molecule, product, reaction enthalpy (kcal/mol)
chloro: ClC#CCc1ccccc1, ClC=CCc1ccccc1, -49.3
methoxycarbonyl: COC(=O)C#CCc1ccccc1, COC(=O)C=CCc1ccccc1, -47.2
carboxymethyl: O=C(O)CC#CCc1ccccc1, O=C(O)CC=CCc1ccccc1, -42.3
hydroxymethyl: OCC#CCc1ccccc1, OCC=CCc1ccccc1, -41.9
H: C#CCc1ccccc1 (propargylbenzene), C=CCc1ccccc1, -41.4
4-cyanophenyl: N#Cc1ccc(C#CCc2ccccc2)cc1, N#Cc1ccc(C=CCc2ccccc2)cc1, -40.9
ethyl: CCC#CCc1ccccc1, CCC=CCc1ccccc1, -39.9
allyl: C=CCC#CCc1ccccc1, C=CCC=CCc1ccccc1, -39.3